Reaction energies, calculated (gas phase, 298.15 K, machine-learned potential, ±0.8 kcal/mol)

reaction	reaction enthalpy (kcal/mol)	Gibbs energy of reaction (kcal/mol)
CC(C)(C)CC=CC(=O)CS(C)(=O)=O + [H][H] (hydrogen) → CC(C)(C)CCCC(=O)CS(C)(=O)=O	-25.5	-16.7
CC(C)(C)CC=CC(=O)CS(C)(=O)=O + BrBr (bromine) → CC(C)(C)CC(Br)C(Br)C(=O)CS(C)(=O)=O	-19.4	-7.1
CC(C)(C)CC=CC(=O)CS(C)(=O)=O + Cl (hydrogen chloride) → CC(C)(C)CCC(Cl)C(=O)CS(C)(=O)=O	-9.6	1.3
CC(C)(C)CC=CC(=O)CS(C)(=O)=O + C (methane) → CC=CCC(C)(C)C + CS(=O)(=O)CC=O	14.0	10.1
C=CC=CC[SiH3] + O (water) → C=CC(O)CC[SiH3]	-4.8	6.2
C=CC=CC[SiH3] + C=CC=C (1,3-butadiene) → [SiH3]CC=CC1CC=CCC1	-35.5	-21.0
C=CC=CC[SiH3] + C (methane) → C=CC=CC + C[SiH3]	0.8	-0.3
C=CC=CC[SiH3] + Br (hydrogen bromide) → C=CC(Br)CC[SiH3]	-12.0	-1.6
C=C(COC=Cc1cccs1)[Si](C)(C)C + Br (hydrogen bromide) → CC(Br)(COC=Cc1cccs1)[Si](C)(C)C	-17.9	-7.1
C=C(COC=Cc1cccs1)[Si](C)(C)C + O (water) → C=C(COC(O)Cc1cccs1)[Si](C)(C)C	-11.7	-0.4
C=C(COC=Cc1cccs1)[Si](C)(C)C + Br (hydrogen bromide) → C=C(COCC(Br)c1cccs1)[Si](C)(C)C	-10.5	0.0
C=C(COC=Cc1cccs1)[Si](C)(C)C + BrBr (bromine) → C=C(COC(Br)C(Br)c1cccs1)[Si](C)(C)C	-24.2	-12.6